Vibrations, calculated (gas phase, harmonic)

NCOC(=O)c1cccc(Cl)c1, C8H8ClNO2:

Vibrational wavenumbers, cm⁻¹: 41, 64, 106, 148, 165, 204, 262, 314, 344, 405, 428, 442, 480, 506, 539, 669, 688, 749, 766, 812, 830, 853, 913, 924, 947, 956, 1006, 1016, 1097, 1105, 1148, 1180, 1183, 1284, 1291, 1326, 1333, 1402, 1430, 1451, 1506, 1514, 1624, 1644, 1672, 1764, 3110, 3176, 3197, 3213, 3220, 3231, 3544, 3638
Zero-point energy: 95.6 kcal/mol
Entropy at 298.15 K (vibrations below 60 cm^-1 counted as 60): 435.9 J/(mol K)
Rotational constants (GHz): 1.578, 0.423, 0.342

NCc1cccc(C(=O)OCBr)c1, C9H10BrNO2:

Vibrational wavenumbers, cm⁻¹: 22, 32, 45, 74, 117, 141, 190, 244, 269, 284, 355, 390, 422, 439, 487, 502, 589, 648, 678, 699, 757, 771, 825, 848, 888, 939, 960, 974, 1006, 1007, 1018, 1039, 1073, 1109, 1126, 1180, 1184, 1211, 1280, 1290, 1306, 1337, 1345, 1348, 1429, 1471, 1477, 1513, 1523, 1640, 1652, 1662, 1796, 2995, 3055, 3131, 3171, 3197, 3216, 3220, 3228, 3507, 3598
Zero-point energy: 112.8 kcal/mol
Entropy at 298.15 K (vibrations below 60 cm^-1 counted as 60): 479.8 J/(mol K)
Rotational constants (GHz): 1.070, 0.260, 0.222

NCc1cccc(C(=O)OCC(F)(F)F)c1, C10H10F3NO2:

Vibrational wavenumbers, cm⁻¹: 18, 32, 43, 57, 64, 130, 148, 169, 209, 238, 251, 277, 303, 363, 411, 415, 434, 492, 523, 541, 581, 602, 650, 689, 704, 761, 799, 829, 851, 869, 932, 937, 958, 982, 997, 1010, 1018, 1064, 1083, 1114, 1149, 1178, 1187, 1204, 1210, 1227, 1291, 1298, 1319, 1336, 1340, 1350, 1422, 1458, 1484, 1501, 1513, 1524, 1634, 1656, 1663, 1783, 3002, 3060, 3088, 3147, 3190, 3191, 3205, 3222, 3504, 3593
Zero-point energy: 122.2 kcal/mol
Entropy at 298.15 K (vibrations below 60 cm^-1 counted as 60): 518.9 J/(mol K)
Rotational constants (GHz): 1.577, 0.195, 0.181

NCc1cccc(C(=O)OCC(N)=O)c1, C10H12N2O3:

Vibrational wavenumbers, cm⁻¹: 19, 36, 49, 55, 66, 116, 142, 193, 203, 263, 270, 274, 283, 338, 408, 436, 446, 494, 522, 544, 557, 597, 670, 679, 700, 759, 800, 827, 860, 889, 930, 947, 954, 1007, 1010, 1019, 1028, 1041, 1068, 1101, 1113, 1135, 1180, 1183, 1224, 1258, 1284, 1315, 1336, 1347, 1374, 1418, 1429, 1471, 1491, 1514, 1524, 1616, 1641, 1652, 1662, 1776, 1787, 3001, 3059, 3087, 3140, 3174, 3198, 3216, 3228, 3503, 3592, 3612, 3754
Zero-point energy: 135.7 kcal/mol
Entropy at 298.15 K (vibrations below 60 cm^-1 counted as 60): 515.8 J/(mol K)
Rotational constants (GHz): 0.930, 0.336, 0.250

NCc1cccc(C(=O)OCCl)c1, C9H10ClNO2:

Vibrational wavenumbers, cm⁻¹: 23, 38, 64, 80, 108, 161, 194, 201, 271, 272, 293, 367, 415, 433, 492, 532, 600, 674, 701, 756, 765, 830, 844, 858, 929, 936, 960, 998, 1000, 1011, 1017, 1037, 1081, 1113, 1136, 1180, 1186, 1223, 1251, 1292, 1306, 1340, 1349, 1375, 1421, 1483, 1512, 1514, 1524, 1634, 1656, 1663, 1775, 3001, 3058, 3106, 3177, 3190, 3191, 3207, 3221, 3504, 3594
Zero-point energy: 113.1 kcal/mol
Entropy at 298.15 K (vibrations below 60 cm^-1 counted as 60): 474.3 J/(mol K)
Rotational constants (GHz): 2.135, 0.268, 0.241

NCc1cccc(C(=O)OCO)c1, C9H11NO3:

Vibrational wavenumbers, cm⁻¹: 33, 42, 70, 115, 158, 178, 188, 249, 277, 296, 322, 415, 432, 481, 511, 536, 588, 604, 688, 706, 771, 808, 834, 854, 878, 937, 959, 980, 1000, 1010, 1018, 1073, 1078, 1112, 1122, 1144, 1179, 1185, 1228, 1291, 1311, 1324, 1339, 1349, 1421, 1421, 1460, 1486, 1513, 1521, 1524, 1634, 1656, 1662, 1755, 3002, 3060, 3073, 3175, 3190, 3191, 3206, 3222, 3503, 3592, 3794
Zero-point energy: 122.6 kcal/mol
Entropy at 298.15 K (vibrations below 60 cm^-1 counted as 60): 459.9 J/(mol K)
Rotational constants (GHz): 2.138, 0.367, 0.323